**Bonds broken and formed (calculated, isolated molecules, 298.15 K, bond dissociation enthalpies in kcal/mol, machine-learned potential, ±0.5 kcal/mol)**

NC(O)(F)CCl + chlorine, ClCl -> hydrogen chloride, Cl + NC(O)(F)C(Cl)Cl; broken H-C in NC(O)(F)CCl 100.0, Cl-Cl in chlorine, ClCl 57.8; formed H-Cl in hydrogen chloride, Cl 103.0, C-Cl in NC(O)(F)C(Cl)Cl 80.0; ΔH 157.8 - 183.0 = -25.2 kcal/mol

chloroacetylene, C#CCl + hydrogen bromide, Br -> bromoacetylene, C#CBr + hydrogen chloride, Cl; broken C-Cl in chloroacetylene, C#CCl 109.6, Br-H in hydrogen bromide, Br 87.2; formed C-Br in bromoacetylene, C#CBr 95.3, Cl-H in hydrogen chloride, Cl 103.0; ΔH 196.8 - 198.3 = -1.5 kcal/mol

C=CC(=O)CN + water, O -> vinyl alcohol, C=CO + NCC=O; broken C-C in C=CC(=O)CN 94.7, O-H in water, O 118.6; formed C-O in vinyl alcohol, C=CO 109.7, C-H in NCC=O 88.9; ΔH 213.3 - 198.6 = 14.7 kcal/mol

CC(=O)CCC(=O)C=O + chloromethane, CCl -> CC(=O)CCC(=O)C(C)=O + hydrogen chloride, Cl; broken C-H in CC(=O)CCC(=O)C=O 88.8, C-Cl in chloromethane, CCl 83.6; formed C-C in CC(=O)CCC(=O)C(C)=O 85.4, H-Cl in hydrogen chloride, Cl 103.0; ΔH 172.4 - 188.4 = -16.0 kcal/mol

CC#CCOOC(C)=O + chlorine, ClCl -> hydrogen chloride, Cl + CC#CCOOC(=O)CCl; broken H-C in CC#CCOOC(C)=O 98.9, Cl-Cl in chlorine, ClCl 57.8; formed H-Cl in hydrogen chloride, Cl 103.0, C-Cl in CC#CCOOC(=O)CCl 76.0; ΔH 156.7 - 179.0 = -22.3 kcal/mol

O=CCC=Cc1cccc(S)c1 + hydrogen peroxide, OO -> formic acid, O=CO + OCC=Cc1cccc(S)c1; broken C-C in O=CCC=Cc1cccc(S)c1 64.0, O-O in hydrogen peroxide, OO 50.1; formed C-O in formic acid, O=CO 109.2, C-O in OCC=Cc1cccc(S)c1 74.8; ΔH 114.1 - 184.0 = -69.9 kcal/mol